**Conformers, calculated (gas phase, atoms numbered as in the SMILES, hydrogens last, ±0.1 kcal/mol)**

**O=C(O)c1cocc1Cc1ccccc1**

conformer: shape | ΔE (kcal/mol)
1: O1-C2-O3-H16 0°; O1-C2-C4-C5 -180°; C7-C8-C9-C10 0°; C8-C9-C10-C11 90° | 0.00
2: O1-C2-O3-H16 -1°; O1-C2-C4-C5 171°; C7-C8-C9-C10 102°; C8-C9-C10-C11 116° | 0.42
3: O1-C2-O3-H16 0°; O1-C2-C4-C5 0°; C7-C8-C9-C10 0°; C8-C9-C10-C11 89° | 0.88

**O=C(O)c1cocc1Cl**

1: O1-C2-O3-H10 0°; O1-C2-C4-C5 179° | 0.00
2: O1-C2-O3-H10 -180°; O1-C2-C4-C5 0° | 2.62
3: O1-C2-O3-H10 170°; O1-C2-C4-C5 151° | 6.62

**O=C(O)c1cocc1S**

1: O1-C2-O3-H10 0°; O1-C2-C4-C5 179°; C7-C8-S9-H13 -180° | 0.00
2: O1-C2-O3-H10 0°; O1-C2-C4-C5 -180°; C7-C8-S9-H13 0° | 1.68
3: O1-C2-O3-H10 0°; O1-C2-C4-C5 0°; C7-C8-S9-H13 179° | 2.25
4: O1-C2-O3-H10 0°; O1-C2-C4-C5 0°; C7-C8-S9-H13 0° | 2.47
5: O1-C2-O3-H10 -171°; O1-C2-C4-C5 -156°; C7-C8-S9-H13 161° | 6.18

**O=C(O)c1cocc1[N+](=O)[O-]**

1: O1-C2-O3-H12 -180°; O1-C2-C4-C5 0°; C7-C8-N9-O10 0°; hydrogen bond O3-H···O11 1.73 Å | 0.00
2: O1-C2-O3-H12 3°; O1-C2-C4-C5 28°; C7-C8-N9-O10 27° | 2.29
3: O1-C2-O3-H12 1°; O1-C2-C4-C5 -151°; C7-C8-N9-O10 -150° | 2.43

**O=Cc1cocc1C(=O)O**

1: O1-C2-C3-C4 -180°; C6-C7-C8-O9 0°; C7-C8-O10-H14 0°; hydrogen bond O10-H···O1 1.72 Å | 0.00
2: O1-C2-C3-C4 0°; C6-C7-C8-O9 180°; C7-C8-O10-H14 180° | 1.44
3: O1-C2-C3-C4 1°; C6-C7-C8-O9 0°; C7-C8-O10-H14 -180° | 2.34
4: O1-C2-C3-C4 -162°; C6-C7-C8-O9 25°; C7-C8-O10-H14 -180° | 5.19
5: O1-C2-C3-C4 161°; C6-C7-C8-O9 154°; C7-C8-O10-H14 177° | 5.59

**O=Cc1cocc1CO**

1: O1-C2-C3-C4 -175°; C6-C7-C8-O9 123°; C7-C8-O9-H15 67°; hydrogen bond O9-H···O1 1.99 Å | 0.00
2: O1-C2-C3-C4 180°; C6-C7-C8-O9 0°; C7-C8-O9-H15 179° | 2.51
3: O1-C2-C3-C4 -178°; C6-C7-C8-O9 -7°; C7-C8-O9-H15 -75° | 2.88
4: O1-C2-C3-C4 0°; C6-C7-C8-O9 -122°; C7-C8-O9-H15 56° | 4.23
5: O1-C2-C3-C4 0°; C6-C7-C8-O9 1°; C7-C8-O9-H15 -179° | 5.55